Bond strengths, computed (gas phase, 298.15 K, ±2 kJ/mol):

COP(=O)(OC)C1CCCC1:

bond,radicals formed,bond dissociation enthalpy (kJ/mol)
C-O,[CH3] + COP([O])(=O)C1CCCC1,374.5
O-P,C[O] + CO[P](=O)C1CCCC1,456.5
C-P,CO[P](=O)OC + [CH]1CCCC1,370.3
C-H,[CH2]OP(=O)(OC)C1CCCC1 + [H],411.8
C-H,COP(=O)(OC)[C]1CCCC1 + [H],392.1
C-H,COP(=O)(OC)C1[CH]CCC1 + [H],402.6
C-H,COP(=O)(OC)C1C[CH]CC1 + [H],404.8

COP(=O)(OC)C1CCCC1Br:

bond,radicals formed,bond dissociation enthalpy (kJ/mol)
C-O,[CH3] + COP([O])(=O)C1CCCC1Br,378.0
O-P,C[O] + CO[P](=O)C1CCCC1Br,456.4
C-P,CO[P](=O)OC + BrC1[CH]CCC1,354.4
C-Br,COP(=O)(OC)C1[CH]CCC1 + [Br],285.1
C-H,[CH2]OP(=O)(OC)C1CCCC1Br + [H],412.5
C-H,COP(=O)(OC)[C]1CCCC1Br + [H],380.9
C-H,COP(=O)(OC)C1[CH]CCC1Br + [H],406.4
C-H,COP(=O)(OC)C1C[CH]CC1Br + [H],409.6
C-H,COP(=O)(OC)C1CC[CH]C1Br + [H],401.9
C-H,COP(=O)(OC)C1CCC[C]1Br + [H],401.7

COP(=O)(OC)C1CCCC1C(N)=O:

bond,radicals formed,bond dissociation enthalpy (kJ/mol)
C-O,[CH3] + COP([O])(=O)C1CCCC1C(N)=O,381.7
O-P,C[O] + CO[P](=O)C1CCCC1C(N)=O,460.6
C-P,CO[P](=O)OC + NC(=O)C1[CH]CCC1,391.2
C-C,COP(=O)(OC)C1[CH]CCC1 + N[C]=O,370.4
C-N,COP(=O)(OC)C1CCCC1[C]=O + [NH2],429.7
C-H,[CH2]OP(=O)(OC)C1CCCC1C(N)=O + [H],413.0
C-H,COP(=O)(OC)[C]1CCCC1C(N)=O + [H],388.9
C-H,COP(=O)(OC)C1[CH]CCC1C(N)=O + [H],417.5
C-H,COP(=O)(OC)C1C[CH]CC1C(N)=O + [H],415.4
C-H,COP(=O)(OC)C1CC[CH]C1C(N)=O + [H],424.1
C-H,COP(=O)(OC)C1CCC[C]1C(N)=O + [H],380.9
N-H,COP(=O)(OC)C1CCCC1C([NH])=O + [H],480.0